# Bonds broken and formed, calculated (isolated molecules, 298.15 K, bond dissociation enthalpies in kcal/mol, ±0.5 kcal/mol)

COC(=O)COc1cccc(Br)c1 + hydrogen fluoride (F) → FCOc1cccc(Br)c1 + methyl formate (COC=O)
Broken: C-C in COC(=O)COc1cccc(Br)c1 88.4, F-H in hydrogen fluoride (F) 136.3
Formed: C-F in FCOc1cccc(Br)c1 115.4, C-H in methyl formate (COC=O) 99.4
ΔH = 224.7 - 214.8 = 9.9 kcal/mol

CC(=O)c1cscc1C + hydrogen ([H][H]) → Cc1ccsc1 + acetaldehyde (CC=O)
Broken: C-C in CC(=O)c1cscc1C 100.9, H-H in hydrogen ([H][H]) 104.1
Formed: C-H in Cc1ccsc1 115.2, C-H in acetaldehyde (CC=O) 89.1
ΔH = 205.0 - 204.3 = 0.7 kcal/mol